# Tautomeric equilibria, computed (isolated molecules, 298.15 K, ±3 kJ/mol)

tautomer A	tautomer B	ΔH (A to B) (kJ/mol)	ΔG (A to B) (kJ/mol)
C=C(O)Nc1cccc(C(=O)CCC)c1	CCCC(=O)c1cccc(NC(C)=O)c1	-102.3	-105.0
CCCC(=O)c1cccc(N=C(C)O)c1	CCCC(=O)c1cccc(NC(C)=O)c1	-42.4	-44.8
CCC=C(O)c1cccc(NC(C)=O)c1	CCCC(=O)c1cccc(NC(C)=O)c1	-48.8	-48.8
CCC=C(O)c1cccc(N=C(C)O)c1	CCCC(=O)c1cccc(NC(C)=O)c1	-91.2	-93.2
CCC=C(O)c1cccc(O)c1	CCCC(=O)c1cccc(O)c1	-50.7	-50.2
CCC=C(O)C1=CC=CC(=O)C1	CCCC(=O)c1cccc(O)c1	-112.4	-109.6
CCCC(=O)C1=CC=CC(=O)C1	CCCC(=O)c1cccc(O)c1	-74.5	-70.6